**Heats of reaction, calculated (gas phase, 298.15 K, ±0.5 to 1.3 kcal/mol)**

reaction	type	ΔH (kcal/mol)	Gibbs energy of reaction (kcal/mol)
CCCC(=O)C=O + hydrogen ([H][H]) = CCCC(=O)CO	reverse of the loss of hydrogen from the alcohol	-23.7	-14.3
CCCC(CO)=NC + water (O) = CCCC(=O)CO + methylamine (CN)	reverse of the imine formation with methylamine	0.7	-0.3
CCCC(CO)=NO + water (O) = CCCC(=O)CO + hydroxylamine (NO)	reverse of the oxime formation	8.9	7.7
O=C(CO)CCCCl + hydrogen chloride (Cl) = CCCC(=O)CO + chlorine (ClCl)	reverse of the chlorination of a saturated carbon	29.3	28.7
C#Cc1cccc(C2CC=CCC2CCC)c1 = C#Cc1cccc(C=CCCC)c1 + 1,3-butadiene (C=CC=C)	reverse of the Diels-Alder reaction with 1,3-butadiene	37.0	21.4
C#Cc1cccc(C=CCCCCl)c1 + hydrogen chloride (Cl) = C#Cc1cccc(C=CCCC)c1 + chlorine (ClCl)	reverse of the chlorination of a saturated carbon	29.5	28.1
C#Cc1cccc(CC(Br)CCC)c1 = C#Cc1cccc(C=CCCC)c1 + hydrogen bromide (Br)	reverse of the addition of hydrogen bromide to the C=C bond	15.8	4.3
C#Cc1cccc(C=CC)c1 + propane (CCC) = C#Cc1cccc(C=CCCC)c1 + methane (C)	reverse of the exchange of groups with methane	-2.6	-1.0
Cc1nc([N+](=O)[O-])n[nH]1 + water (O) = Cc1ncn[nH]1 + nitric acid (O[N+](=O)[O-])	reverse of the nitration of the aromatic ring with nitric acid	22.4	21.3
ClCc1ncn[nH]1 + hydrogen chloride (Cl) = Cc1ncn[nH]1 + chlorine (ClCl)	reverse of the chlorination of a saturated carbon	25.5	24.6
CC(CCl)CS(=O)(=O)NCCO + hydrogen chloride (Cl) = CC(C)CS(=O)(=O)NCCO + chlorine (ClCl)	reverse of the chlorination of a saturated carbon	28.9	27.9
isobutane (CC(C)C) + CS(=O)(=O)NCCO = CC(C)CS(=O)(=O)NCCO + methane (C)	reverse of the exchange of groups with methane	-2.6	-1.1
CC(C)CS(=O)(=O)NCC=O + hydrogen ([H][H]) = CC(C)CS(=O)(=O)NCCO	reverse of the loss of hydrogen from the alcohol	-18.7	-9.7
C=CNS(=O)(=O)CC(C)C + water (O) = CC(C)CS(=O)(=O)NCCO	reverse of the loss of water	-7.4	4.4
hydrogen cyanide (C#N) + CC1CCC(C(=O)O)CC1 = N#CC1CCC(C(=O)O)CC1 + methane (C)	reverse of the exchange of groups with methane	-9.0	-8.7
cyanocyclohexane (N#CC1CCCCC1) + carbon dioxide (O=C=O) = N#CC1CCC(C(=O)O)CC1	reverse of the loss of carbon dioxide	5.9	16.4
CNC(=O)C1CCC(C#N)CC1 + water (O) = N#CC1CCC(C(=O)O)CC1 + methylamine (CN)	reverse of the condensation of the acid with methylamine	6.1	5.4
N#CC1CCC(C(=O)O)C(Cl)C1 + hydrogen chloride (Cl) = N#CC1CCC(C(=O)O)CC1 + chlorine (ClCl)	reverse of the chlorination of a saturated carbon	30.0	29.0
O=S(=O)(NC1(S)CCCC1S(=O)(=O)CCl)c1nc(O)c2ncsc2n1 + hydrogen chloride (Cl) = CS(=O)(=O)C1CCCC1(S)NS(=O)(=O)c1nc(O)c2ncsc2n1 + chlorine (ClCl)	reverse of the chlorination of a saturated carbon	21.0	20.6
CS(=O)(=O)C1CCCC1(S)NS(=O)(=O)c1nc(O)c2nc([N+](=O)[O-])sc2n1 + water (O) = CS(=O)(=O)C1CCCC1(S)NS(=O)(=O)c1nc(O)c2ncsc2n1 + nitric acid (O[N+](=O)[O-])	reverse of the nitration of the aromatic ring with nitric acid	19.7	18.2
CS(=O)(=O)C1CCC(Cl)C1(S)NS(=O)(=O)c1nc(O)c2ncsc2n1 + hydrogen chloride (Cl) = CS(=O)(=O)C1CCCC1(S)NS(=O)(=O)c1nc(O)c2ncsc2n1 + chlorine (ClCl)	reverse of the chlorination of a saturated carbon	28.3	27.7
CS(=O)(=O)C1CCCC1(S)NS(=O)(=O)c1nc(O)c2nc(Cl)sc2n1 + hydrogen chloride (Cl) = CS(=O)(=O)C1CCCC1(S)NS(=O)(=O)c1nc(O)c2ncsc2n1 + chlorine (ClCl)	reverse of the chlorination of the aromatic ring	27.0	26.5
O=[N+]([O-])c1ccc(C2C=CC=CC2O)cc1 = O=C1C=CC=CC1c1ccc([N+](=O)[O-])cc1 + hydrogen ([H][H])	reverse of the hydrogenation of the C=O bond	11.4	2.6
O=C1C(Br)CC=CC1c1ccc([N+](=O)[O-])cc1 = O=C1C=CC=CC1c1ccc([N+](=O)[O-])cc1 + hydrogen bromide (Br)	reverse of the addition of hydrogen bromide to the C=C bond	8.7	-2.7
O=C1C=CC(O)CC1c1ccc([N+](=O)[O-])cc1 = O=C1C=CC=CC1c1ccc([N+](=O)[O-])cc1 + water (O)	reverse of the addition of water to the C=C bond	5.6	-5.7
O=C1C(O)CC=CC1c1ccc([N+](=O)[O-])cc1 = O=C1C=CC=CC1c1ccc([N+](=O)[O-])cc1 + water (O)	reverse of the addition of water to the C=C bond	6.5	-5.1
NC(=O)c1ccnc(CCO)c1 = C=Cc1cc(C(N)=O)ccn1 + water (O)	reverse of the addition of water to the C=C bond	9.0	-2.6
CC(Cl)c1cc(C(N)=O)ccn1 = C=Cc1cc(C(N)=O)ccn1 + hydrogen chloride (Cl)	reverse of the addition of hydrogen chloride to the C=C bond	14.5	3.8
CC(O)c1cc(C(N)=O)ccn1 = C=Cc1cc(C(N)=O)ccn1 + water (O)	reverse of the addition of water to the C=C bond	11.3	-0.1